## Electron affinities of radicals (calculated, gas phase, 298.15 K, ±0.019 eV)

radical: anion; electron affinity (eV)
C#CC[CH]C(=O)Br: C#CC[CH-]C(=O)Br; 2.812
[C]#Cc1cc[nH]n1: [C-]#Cc1cc[nH]n1; 3.044
C#CC1=N[N]C=C1: C#Cc1cc[n-]n1; 3.155
NC[N]C(=O)NCBr: NC[N-]C(=O)NCBr; 3.217
[C]#CCCC(=O)Br: [C-]#CCCC(=O)Br; 3.310